**Vibrations of O=[N+]([O-])[C@]1([C@H](OB(O)O)c2ccccc2)CCC[C@@H](C(F)F)C1, C14H18BF2NO5 (calculated, isolated molecules, harmonic)**

Vibrational wavenumbers, cm⁻¹: 26, 48, 54, 56, 59, 64, 73, 84, 89, 140, 148, 183, 194, 226, 242, 254, 269, 286, 322, 337, 357, 393, 413, 444, 453, 468, 501, 508, 530, 543, 545, 551, 576, 625, 638, 671, 686, 715, 721, 744, 793, 796, 849, 864, 870, 875, 894, 903, 918, 945, 960, 979, 998, 999, 1014, 1018, 1021, 1032, 1050, 1064, 1096, 1099, 1120, 1135, 1146, 1158, 1166, 1177, 1188, 1199, 1226, 1243, 1258, 1298, 1313, 1317, 1322, 1344, 1351, 1362, 1379, 1384, 1388, 1389, 1394, 1407, 1420, 1427, 1432, 1478, 1481, 1489, 1490, 1503, 1512, 1531, 1604, 1633, 1652, 3027, 3033, 3034, 3051, 3058, 3067, 3080, 3093, 3107, 3127, 3129, 3172, 3186, 3195, 3203, 3212, 3874, 3890
Zero-point energy: 8.873 eV
Entropy at 298.15 K (vibrations below 60 cm^-1 counted as 60): 637.4 J/(mol K)
Rotational constants (GHz): 0.336, 0.208, 0.160